A relaxed molecule, calculated positions (nm). Atoms in the order of the SMILES, hydrogens last

# C1=C[C@H](c2ccncc2)[C@@H]([C@@H]2CO2)CC1

atom	x (nm)	y (nm)	z (nm)
C1	-0.1516	0.1353	0.2113
C2	-0.0502	0.1618	0.1286
C3	0.0343	0.0558	0.0627
C4	0.0626	0.0896	-0.0816
C5	-0.0400	0.1268	-0.1683
C6	-0.0104	0.1517	-0.3017
N7	0.1122	0.1425	-0.3540
C8	0.2101	0.1077	-0.2702
C9	0.1906	0.0807	-0.1352
C10	-0.0326	-0.0823	0.0740
C11	0.0618	-0.1914	0.0326
C12	0.0649	-0.2439	-0.1035
O13	0.0020	-0.3175	0.0022
C14	-0.0831	-0.1049	0.2160
C15	-0.1909	-0.0036	0.2520
H16	-0.2085	0.2178	0.2525
H17	-0.0258	0.2647	0.1050
H18	0.1308	0.0509	0.1147
H19	-0.1416	0.1365	-0.1326
H20	-0.0891	0.1805	-0.3703
H21	0.3092	0.1010	-0.3133
H22	0.2746	0.0529	-0.0730
H23	-0.1182	-0.0848	0.0056
H24	0.1526	-0.1996	0.0921
H25	-0.0032	-0.2023	-0.1768
H26	0.1556	-0.2882	-0.1424
H27	0.0010	-0.0950	0.2853
H28	-0.1211	-0.2067	0.2253
H29	-0.2107	-0.0059	0.3594
H30	-0.2853	-0.0304	0.2035